# Electron affinities of radicals (calculated, isolated molecules, 298.15 K, from a machine-learned potential, ±0.5 kcal/mol)

radical: anion, electron affinity (kcal/mol)
- COC[CH]C(=O)S: COC[CH-]C(=O)S, 55.5
- COCCC(=O)[S]: COCCC(=O)[S-], 68.6
- COC(=O)[CH]CC(C)[N+](=O)[O-]: COC(=O)[CH-]CC(C)[N+](=O)[O-], 49.5
- N#C[CH]OC(=O)NCc1ccccc1: N#C[CH-]OC(=O)NCc1ccccc1, 37.3
- N#CCOC(=O)[N]Cc1ccccc1: N#CCOC(=O)[N-]Cc1ccccc1, 77.4